Enthalpies of isomers, computed (gas phase, 298.15 K)

C10H8N6O2 (±0.03 eV)

isomer	relative enthalpy (eV)
O=C(Nc1ccco1)Nc1ncnc2cn[nH]c12	0.000
Cc1cnc2nncnc2c1O[C@@H](C#N)/C=N/O	3.544
c1nnc2ccc(COCc3nnon3)cc2n1	3.937
C#Cn1nnnc1/C=C/n1cc(C(=O)OC)cn1	4.119

C9H6ClF3 (±0.01 eV)

isomer	relative enthalpy (eV)
FC(F)(F)/C=C/c1cccc(Cl)c1	0.000
FC(F)(F)/C=C\c1cccc(Cl)c1	0.177

C10H14O3S (±0.03 eV)

isomer	relative enthalpy (eV)
CS(=O)(=O)CCc1cccc(CO)c1	0.000
CS(=O)(=O)c1cccc(CCCO)c1	0.038
COc1cccc(CCS(C)(=O)=O)c1	0.221
CCCOc1cccc(S(C)(=O)=O)c1	0.261
CCc1cccc(OCS(C)(=O)=O)c1	0.385
COCCc1cccc(S(C)(=O)=O)c1	0.488

C14H16N6OS2 (±0.04 eV)

isomer	relative enthalpy (eV)
CS[C@@H]1c2ncnnc2[C@@H](CC(=O)c2c[nH]nn2)[C@H]2CCS[C@H]21	0.000
O=C(Nc1nnncc1/N=C/c1ccsc1)[C@@H]1CCCSCN1	0.494

C5H5ClFN3O2S (±0.01 eV)

isomer	relative enthalpy (eV)
OC[C@@](F)(/C=N/O)c1nnsc1Cl	0.000
OC[C@@](F)(/C=N\O)c1nnsc1Cl	0.063

C10H13NO6S (±0.012 eV)

isomer	relative enthalpy (eV)
CS(=O)(=O)[C@@H](O)[C@H](O)Cc1ccc([N+](=O)[O-])cc1	0.000
CS(=O)(=O)[C@@H](O)[C@@H](O)Cc1ccc([N+](=O)[O-])cc1	0.063